## Conformers of OC[C@H]1[C@@H](/C=C/c2cn[nH]c2)CC[C@@H]2CNCN[C@@H]3NCCC[C@]231 (calculated, gas phase, atoms numbered as in the SMILES, hydrogens last, machine-learned potential, ±0.1 kcal/mol)

| conformer | shape | energy above the lowest (kcal/mol) |
| --- | --- | --- |
| 1 | H25-O1-C2-C3 -77°; O1-C2-C3-C4 139°; C3-C4-C5-C6 -98°; C5-C6-C7-C8 3°; C2 on C3 axial; C5 on C4 equatorial; C15 on C14 equatorial; C23 on C24 axial; C19 on C24 equatorial; N18 on C19 axial; C3 on C24 axial; C14 on C24 equatorial | 0.00 |
| 2 | H25-O1-C2-C3 71°; O1-C2-C3-C4 171°; C3-C4-C5-C6 -101°; C5-C6-C7-C8 178°; hydrogen bond O1-H···N18 1.88 Å; hydrogen bond N20-H···N16 2.21 Å | 0.66 |
| 3 | H25-O1-C2-C3 -179°; O1-C2-C3-C4 -74°; C3-C4-C5-C6 -99°; C5-C6-C7-C8 177°; C2 on C3 axial; C5 on C4 equatorial; C15 on C14 equatorial; C23 on C24 axial; C19 on C24 equatorial; N18 on C19 axial; C3 on C24 axial; C14 on C24 equatorial | 1.91 |
| 4 | H25-O1-C2-C3 50°; O1-C2-C3-C4 42°; C3-C4-C5-C6 -81°; C5-C6-C7-C8 -3°; C2 on C3 axial; C5 on C4 equatorial; C15 on C14 equatorial; C23 on C24 axial; C19 on C24 equatorial; N18 on C19 axial; C3 on C24 axial; C14 on C24 equatorial | 2.15 |
| 5 | H25-O1-C2-C3 50°; O1-C2-C3-C4 44°; C3-C4-C5-C6 -87°; C5-C6-C7-C8 -5°; C2 on C3 axial; C5 on C4 equatorial; C15 on C14 equatorial; C23 on C24 axial; C19 on C24 equatorial; N18 on C19 axial; C3 on C24 axial; C14 on C24 equatorial | 2.15 |